A molecule relaxed and distorted, calculated positions (bohr). Atoms in the order of the SMILES, hydrogens last

## C=C(C)/C=C/C=C/N

0.0069 hartree higher:
{"atoms": ["C", "C", "C", "C", "C", "C", "C", "N", "H", "H", "H", "H", "H", "H", "H", "H", "H", "H", "H"],
 "positions": [[5.734, 2.318, 0.737], [3.594, 1.063, 1.277], [3.282, -0.307, 3.741], [1.523, 1.012, -0.532], [-0.703, -0.174, -0.177], [-2.727, -0.21, -2.006], [-4.925, -1.414, -1.59], [-7.007, -1.39, -3.186], [7.292, 2.376, 2.056], [5.955, 3.307, -1.038], [4.98, -0.135, 4.887], [2.908, -2.31, 3.429], [1.693, 0.453, 4.811], [1.831, 2.02, -2.293], [-1.037, -1.183, 1.577], [-2.44, 0.789, -3.773], [-5.225, -2.411, 0.173], [-8.091, -2.948, -3.115], [-6.605, -0.806, -5.155]]}

Relaxed:
{"atoms": ["C", "C", "C", "C", "C", "C", "C", "N", "H", "H", "H", "H", "H", "H", "H", "H", "H", "H", "H"],
 "positions": [[5.734, 2.318, 0.737], [3.594, 1.063, 1.277], [3.282, -0.307, 3.741], [1.523, 1.012, -0.532], [-0.703, -0.174, -0.177], [-2.727, -0.21, -2.006], [-4.925, -1.414, -1.59], [-7.007, -1.39, -3.186], [7.292, 2.376, 2.056], [5.955, 3.307, -1.038], [4.98, -0.135, 4.887], [2.908, -2.31, 3.429], [1.693, 0.453, 4.811], [1.831, 2.02, -2.293], [-1.037, -1.183, 1.577], [-2.44, 0.789, -3.773], [-5.225, -2.411, 0.173], [-8.091, -2.948, -3.115], [-6.642, -0.859, -4.976]]}